Bird cut from diamond, C20H32, heated, 1.5 ps at each temperature, computed

temperature (K)	bonds left from before heating	pieces	outcome
300	100%	1	holds its shape
700	100%	1	holds its shape
1100	100%	1	holds its shape
1600	100%	1	holds its shape
2200	100%	1	holds its shape

Relaxed (Å):
C (-3.74, -0.06, -0.00); C (-2.86, -0.94, -0.87); C (-2.90, 0.83, 0.90); C (-1.86, -1.73, -0.03); C (-1.89, 0.01, 1.71); C (-0.95, -0.84, 0.84); C (-0.04, -1.72, 1.74); C (0.01, 0.04, -0.01); C (0.88, -2.60, 0.89); C (0.93, -0.85, -0.87); C (0.84, -0.84, 2.64); C (0.89, 0.91, 0.89); C (1.81, -1.72, 0.04); C (1.77, 0.03, 1.79); C (2.72, -0.84, 0.94); C (3.63, -1.74, 1.81); C (3.67, 0.00, 0.07); C (4.63, -0.95, 2.65); C (4.68, 0.82, 0.88); C (5.52, -0.08, 1.77); H (-4.41, 0.54, -0.62); H (-4.37, -0.70, 0.63); H (-3.47, -1.64, -1.45); H (-2.33, -0.33, -1.60); H (-3.53, 1.40, 1.57); H (-2.36, 1.56, 0.28); H (-1.28, -2.38, -0.68); H (-2.41, -2.39, 0.65); H (-1.34, 0.68, 2.37); H (-2.45, -0.68, 2.35); H (-0.68, -2.35, 2.36); H (-0.57, 0.68, -0.68); H (0.31, -3.25, 0.24); H (1.46, -3.25, 1.54); H (0.35, -1.49, -1.53); H (1.54, -0.21, -1.51); H (0.23, -0.21, 3.28); H (1.42, -1.49, 3.31); H (0.28, 1.57, 1.50); H (1.50, 1.56, 0.27); H (2.45, -2.36, -0.58); H (2.35, 0.68, 2.45); H (4.18, -2.40, 1.13); H (3.04, -2.38, 2.46); H (4.22, -0.69, -0.58); H (3.12, 0.67, -0.59); H (4.10, -0.33, 3.37); H (5.24, -1.65, 3.23); H (4.15, 1.55, 1.49); H (5.32, 1.38, 0.20); H (6.20, 0.52, 2.39); H (6.15, -0.72, 1.15)

* * *

Bridge cut from copper chloride, Cu11Cl11

Root-mean-square spreads of the atoms along three axes (Å): as cut 5.7 × 2.8 × 0.9, relaxed 4.1 × 2.2 × 0.9

Energy released: 13.7 eV, ±2%

As cut (Å):
Cu (-8.00, -0.02, 2.66); Cu (-7.98, -0.02, 7.97); Cl (-6.64, -1.33, 1.33); Cl (-6.63, -1.30, 6.64); Cl (-6.62, 1.34, 3.98); Cu (-5.30, 0.03, -0.01); Cu (-5.34, -0.03, 5.32); Cl (-3.99, 1.32, 6.64); Cu (-2.64, -0.02, 7.97); Cl (-1.34, -1.30, 6.61); Cu (0.01, -0.02, 5.28); Cl (1.33, 1.34, 6.62); Cu (2.64, 0.01, 7.99); Cl (4.03, -1.33, 6.62); Cu (5.30, -0.01, 0.00); Cu (5.30, 0.01, 5.30); Cl (6.63, -1.34, -1.32); Cl (6.66, -1.30, 3.97); Cl (6.65, 1.32, 1.33); Cl (6.64, 1.30, 6.61); Cu (7.99, 0.02, 2.66); Cu (7.95, -0.01, 7.97)

Relaxed (Å):
Cu -2.73 -1.49 2.14
Cu -5.56 0.55 5.12
Cl -2.19 -3.38 2.97
Cl -6.74 -0.49 3.69
Cl -3.35 0.35 1.26
Cu -0.27 -2.81 2.27
Cu -5.03 -0.07 2.50
Cl -4.41 1.61 6.55
Cu -2.79 0.79 5.46
Cl -1.09 -0.01 4.45
Cu -0.09 1.40 5.71
Cl 0.82 2.80 7.04
Cu 1.98 1.08 7.51
Cl 3.08 -0.67 8.03
Cu 2.03 -0.78 2.84
Cu 4.80 0.53 7.71
Cl 1.65 -2.36 1.48
Cl 6.38 -1.03 4.08
Cl 2.55 0.84 4.13
Cl 6.61 1.62 7.39
Cu 4.45 -0.13 4.13
Cu 6.56 0.30 5.72

* * *

Bridge cut from potassium bromide, K22Br22

Root-mean-square spreads of the atoms along three axes (Å): as cut 9.4 × 3.7 × 1.6, relaxed 7.0 × 3.2 × 1.6

Energy released: 5.8 eV, ±2%

* * *

Car cut from lithium fluoride, Li28F28

Root-mean-square spreads of the atoms along three axes (Å): as cut 3.4 × 2.9 × 1.7, relaxed 2.8 × 2.1 × 1.8

Energy released: 30.8 eV, ±2%

* * *

Chain link cut from magnesium oxide, Mg27O27, heated, 1.5 ps at each temperature

| temperature (K) | bonds left from before heating | pieces | outcome |
| --- | --- | --- | --- |
| 300 | 100% | 1 | holds its shape |
| 700 | 100% | 1 | holds its shape |
| 1100 | 99% | 1 | bends but holds |
| 1600 | 96% | 1 | bends but holds |
| 2200 | 84% | 1 | rearranges |

Relaxed (Å):
O (-5.02, 0.55, -1.73); Mg (-5.96, 1.66, -0.70); Mg (-3.51, -3.65, 0.42); O (-3.63, -3.53, 2.40); O (-3.60, -1.80, 0.20); Mg (-3.82, -1.67, 2.13); Mg (-3.64, -0.15, -0.69); O (-3.90, 0.09, 2.77); O (-5.30, 2.45, 0.81); Mg (-4.70, 1.77, 2.48); Mg (-3.36, 2.84, 0.40); O (-3.05, 2.77, 2.53); Mg (-1.60, -6.72, 0.60); O (-1.53, -6.56, 2.60); O (-2.90, -5.41, 0.41); Mg (-2.82, -5.21, 2.41); O (-2.40, 1.13, 0.13); Mg (-2.22, 1.00, 2.34); O (-2.46, 4.50, 0.32); Mg (-2.19, 4.43, 2.26); Mg (-1.20, 5.87, 0.30); O (-1.00, 5.86, 2.31); O (0.07, -7.53, 0.47); Mg (0.20, -7.25, 2.46); Mg (-0.52, 0.83, 0.21); O (-0.38, 0.69, 2.16); O (0.36, 6.85, 0.03); Mg (0.60, 6.77, 2.02); Mg (1.93, -7.39, 0.46); O (2.07, -7.25, 2.46); O (1.30, 0.52, -0.09); Mg (1.44, 0.43, 1.91); Mg (2.21, 7.04, -0.06); O (2.43, 7.11, 1.93); O (3.61, -6.64, 0.15); Mg (3.73, -6.44, 2.15); Mg (4.81, -5.21, 0.07); O (5.05, -5.13, 2.06); Mg (3.15, 0.25, -0.07); O (3.30, 0.22, 1.87); Mg (5.29, 5.21, -0.37); O (5.58, 5.29, 1.61); O (3.98, 6.54, -0.37); Mg (4.17, 6.52, 1.63); O (5.51, -3.51, -0.22); Mg (5.71, -3.41, 1.77); Mg (5.62, -1.64, -0.16); O (5.92, -1.56, 1.76); O (4.92, 0.04, -0.74); Mg (5.17, 0.13, 2.15); Mg (5.89, 1.62, -0.30); O (6.13, 1.67, 1.62); O (5.97, 3.47, -0.52); Mg (6.15, 3.53, 1.47)

* * *

Ring cut from copper, Cu46

Root-mean-square spreads of the atoms along three axes (Å): as cut 4.8 × 4.0 × 1.2, relaxed 2.9 × 2.3 × 1.6

Energy released: 25.0 eV, error not measured